**Tautomers, computed (isolated molecules, 298.15 K, from a machine-learned potential, ±0.9 kcal/mol)**

| tautomer A | tautomer B | ΔH (A to B) (kcal/mol) | ΔG (A to B) (kcal/mol) | B at equilibrium (%) |
| --- | --- | --- | --- | --- |
| CP(CNC(=O)C1=C2NONC2=NCCC1)c1ccn[nH]1 | CP(CNC(=O)C1CCCNc2nonc21)c1cc[nH]n1 | -46.5 | -45.8 | >99 |
| CP(CN=C(O)C1=C2NON=C2NCCC1)c1ccn[nH]1 | CP(CNC(=O)C1CCCNc2nonc21)c1cc[nH]n1 | -41.3 | -40.8 | >99 |
| CP(CN=C(O)C1=C2NONC2=NCCC1)c1cc[nH]n1 | CP(CNC(=O)C1CCCNc2nonc21)c1cc[nH]n1 | -55.7 | -55.2 | >99 |
| CP(CNC(=O)C1=C2NON=C2NCCC1)c1cc[nH]n1 | CP(CNC(=O)C1CCCNc2nonc21)c1cc[nH]n1 | -27.9 | -27.4 | >99 |